**Bond dissociation enthalpies (calculated, gas phase, 298.15 K, some bonds left out, machine-learned potential, ±0.5 kcal/mol)**

**O=C(Br)CCc1ccccc1**

bond	radicals formed	bond dissociation enthalpy (kcal/mol)
C-Br	O=[C]CCc1ccccc1 + bromine atom ([Br])	69.6
C-C	[CH2]C(=O)Br + benzyl radical ([CH2]c1ccccc1)	73.8
C-C	[CH2]CC(=O)Br + phenyl radical ([c]1ccccc1)	103.2
C-H	O=C(Br)[CH]Cc1ccccc1 + hydrogen atom ([H])	92.9
C-H	O=C(Br)C[CH]c1ccccc1 + hydrogen atom ([H])	88.8
C-H	O=C(Br)CCc1[c]cccc1 + hydrogen atom ([H])	112.6
C-H	O=C(Br)CCc1c[c]ccc1 + hydrogen atom ([H])	112.7
C-H	O=C(Br)CCc1cc[c]cc1 + hydrogen atom ([H])	113.1

**O=C(Br)CF**

bond	radicals formed	bond dissociation enthalpy (kcal/mol)
C-Br	O=[C]CF + bromine atom ([Br])	68.8
C-F	[CH2]C(=O)Br + fluorine atom ([F])	103.5
C-H	O=C(Br)[CH]F + hydrogen atom ([H])	92.5

**O=C(Br)CO**

bond	radicals formed	bond dissociation enthalpy (kcal/mol)
C-Br	O=[C]CO + bromine atom ([Br])	69.8
C-O	[CH2]C(=O)Br + hydroxyl radical ([OH])	89.1
C-H	O=C(Br)[CH]O + hydrogen atom ([H])	82.1
O-H	[O]CC(=O)Br + hydrogen atom ([H])	108.4

**O=C(Br)COc1ccccc1**

bond	radicals formed	bond dissociation enthalpy (kcal/mol)
C-Br	O=[C]COc1ccccc1 + bromine atom ([Br])	69.4
C-O	[CH2]C(=O)Br + phenoxy radical ([O]c1ccccc1)	59.5
C-O	[O]CC(=O)Br + phenyl radical ([c]1ccccc1)	102.5
C-H	O=C(Br)[CH]Oc1ccccc1 + hydrogen atom ([H])	86.9
C-H	O=C(Br)COc1[c]cccc1 + hydrogen atom ([H])	112.3
C-H	O=C(Br)COc1c[c]ccc1 + hydrogen atom ([H])	112.8
C-H	O=C(Br)COc1cc[c]cc1 + hydrogen atom ([H])	113.8